Computed effects of one substituent (gas phase, 298.15 K, from a machine-learned potential, ±0.5 kcal/mol)

**Bond dissociation enthalpy**

| substituent | molecule | product | bond dissociation enthalpy (kcal/mol) |
| --- | --- | --- | --- |
| methylsulfinyl | CS(=O)C(O)(O)CC(F)F | CS(=O)C(O)(O)[CH]C(F)F + [H] | 101.1 |
| 2-furyl | OC(O)(CC(F)F)c1ccco1 | OC(O)([CH]C(F)F)c1ccco1 + [H] | 103.2 |
| acetyl | CC(=O)C(O)(O)CC(F)F | CC(=O)C(O)(O)[CH]C(F)F + [H] | 103.3 |
| H | OC(O)CC(F)F | OC(O)[CH]C(F)F + [H] | 103.4 |
| 4-methoxyphenyl | COc1ccc(C(O)(O)CC(F)F)cc1 | COc1ccc(C(O)(O)[CH]C(F)F)cc1 + [H] | 103.4 |
| mercapto | OC(O)(S)CC(F)F | OC(O)(S)[CH]C(F)F + [H] | 103.5 |
| carboxy | O=C(O)C(O)(O)CC(F)F | O=C(O)C(O)(O)[CH]C(F)F + [H] | 103.6 |

**Deprotonation enthalpy**

| substituent | molecule | product | deprotonation enthalpy (kcal/mol) |
| --- | --- | --- | --- |
| acetyl | CC(=O)c1cc(CO)n[nH]1 | CC(=O)c1cc(CO)n[n-]1 | 335.8 |
| acetoxy | CC(=O)Oc1cc(CO)n[nH]1 | CC(=O)Oc1cc(CO)n[n-]1 | 336.8 |
| carboxy | O=C(O)c1cc(CO)n[nH]1 | O=C(O)c1cc(CO)n[n-]1 | 336.8 |
| methoxycarbonyl | COC(=O)c1cc(CO)n[nH]1 | COC(=O)c1cc(CO)n[n-]1 | 338.8 |
| phenyl | OCc1cc(-c2ccccc2)[nH]n1 | OCc1cc(-c2ccccc2)[n-]n1 | 339.9 |
| mercapto | OCc1cc(S)[nH]n1 | OCc1cc(S)[n-]n1 | 340.2 |
| methylthio | CSc1cc(CO)n[nH]1 | CSc1cc(CO)n[n-]1 | 341.0 |
| methoxy | COc1cc(CO)n[nH]1 | COc1cc(CO)n[n-]1 | 344.0 |
| dimethylamino | CN(C)c1cc(CO)n[nH]1 | CN(C)c1cc(CO)n[n-]1 | 345.7 |
| amino | Nc1cc(CO)n[nH]1 | Nc1cc(CO)n[n-]1 | 346.1 |
| H | OCc1cc[nH]n1 | OCc1cc[n-]n1 | 347.1 |
| ethyl | CCc1cc(CO)n[nH]1 | CCc1cc(CO)n[n-]1 | 347.3 |

**Proton affinity**

| substituent | molecule | product | proton affinity (kcal/mol) |
| --- | --- | --- | --- |
| formyl | N#CC(N)(C=O)CCF | [NH+]#CC(N)(C=O)CCF | 186.1 |
| difluoromethyl | N#CC(N)(CCF)C(F)F | [NH+]#CC(N)(CCF)C(F)F | 186.5 |
| H | N#CC(N)CCF | [NH+]#CC(N)CCF | 191.5 |
| methoxy | COC(N)(C#N)CCF | COC(N)(C#[NH+])CCF | 191.6 |
| hydroxymethyl | N#CC(N)(CO)CCF | [NH+]#CC(N)(CO)CCF | 195.1 |
| isopropyl | CC(C)C(N)(C#N)CCF | CC(C)C(N)(C#[NH+])CCF | 196.6 |